Calculated tautomeric equilibria (isolated molecules, 298.15 K, ±1.7 kJ/mol)

tautomer A: tautomer B; ΔH (A to B) (kJ/mol); ΔG (A to B) (kJ/mol)
N#Cc1ccc(C(O)C=CC(=O)S)cc1: N#Cc1ccc(C(O)C=CC(O)=S)cc1; 12.1; 13.8
NC(=O)C(=O)C=CC(O)CO: N=C(O)C(=O)C=CC(O)CO; 49.1; 50.3
NC(=O)C(=O)C=CC(O)c1ccc(Cl)cc1: N=C(O)C(=O)C=CC(O)c1ccc(Cl)cc1; 49.0; 51.9
NC(=O)C(=O)C=CCO: N=C(O)C(=O)C=CCO; 45.0; 47.5
NC(=O)C(O)C=CC=O: N=C(O)C(=O)CCC=O; 2.5; -0.2
NC(=O)C(O)C=CC=O: N=C(O)C(O)C=CC=O; 63.7; 59.2
NC(=O)C(O)C=CC=O: NC(=O)C(O)=CC=CO; -6.8; -7.5
NC(=O)C(O)C=CC=O: NC(=O)C(=O)CCC=O; -43.5; -48.8
NC(=O)C=CC(O)c1ccco1: N=C(O)C=CC(O)c1ccco1; 46.1; 50.7